Conformers of C1CC[C@H]2CCN[C@@H]3CCCC[C@H]3[C@H]2SC1, computed (gas phase, atoms numbered as in the SMILES, hydrogens last, ±0.004 eV)

conformer: shape, energy above the lowest (eV)
- 1: N7 on C8 equatorial; C14 on C13 equatorial, 0.000
- 2: differs in other angles, 0.021
- 3: differs in other angles, 0.077
- 4: differs in other angles, 0.218
- 5: differs in other angles, 0.256